## Tautomeric equilibria (computed, gas phase, 298.15 K, ±2 kJ/mol)

| tautomer A | tautomer B | ΔH (A to B) (kJ/mol) | ΔG (A to B) (kJ/mol) | B at equilibrium (%) |
| --- | --- | --- | --- | --- |
| CCCNC(O)=NCO | CCCNC(=O)NCO | -64.8 | -65.8 | >99 |
| CCCN=C(O)NCO | CCCNC(=O)NCO | -71.2 | -73.1 | >99 |
| CS(=O)(=O)COC(O)C(N)=C1CC1 | CS(=O)(=O)COC(=O)C(N)C1CC1 | -117.3 | -116.2 | >99 |
| CS(=O)(=O)COC(O)=C(N)C1CC1 | CS(=O)(=O)COC(=O)C(N)C1CC1 | -89.4 | -91.9 | >99 |
| CS(=O)(=O)COC(O)C(=N)C1CC1 | CS(=O)(=O)COC(=O)C(N)C1CC1 | -57.3 | -58.0 | >99 |
| N=C(O)c1cc(CO)on1 | NC(=O)c1cc(CO)on1 | -53.4 | -56.1 | >99 |
| C=C(O)C(N)C(=O)OCS(C)(=O)=O | CC(=O)C(N)C(=O)OCS(C)(=O)=O | -45.5 | -49.9 | >99 |
| C=C(O)C(=N)C(O)OCS(C)(=O)=O | CC(=O)C(N)C(=O)OCS(C)(=O)=O | -112.5 | -117.2 | >99 |
| CC(O)=C(N)C(=O)OCS(C)(=O)=O | CC(=O)C(N)C(=O)OCS(C)(=O)=O | 3.9 | 1.5 | 35 |
| C=C(O)C(N)=C(O)OCS(C)(=O)=O | CC(=O)C(N)C(=O)OCS(C)(=O)=O | -125.5 | -130.4 | >99 |
| CSC(=O)C=C(O)c1ccco1 | CSC(=O)CC(=O)c1ccco1 | 13.9 | 10.3 | 2 |
| CSC(O)=CC(=O)c1ccco1 | CSC(=O)CC(=O)c1ccco1 | -8.8 | -13.0 | >99 |
| C=CCN=C(O)c1cccc(Br)c1 | C=CCNC(=O)c1cccc(Br)c1 | -53.7 | -56.9 | >99 |